**Conformers of N#CC[C@@H](F)Cc1ccc(Cl)cc1, calculated (gas phase, atoms numbered as in the SMILES, hydrogens last, machine-learned potential, ±0.4 kJ/mol)**

conformer: shape, energy above the lowest (kJ/mol)
1: C2-C3-C4-F5 179°; C3-C4-C6-C7 -51°; C4-C6-C7-C8 102°, 0.00
2: C2-C3-C4-F5 174°; C3-C4-C6-C7 177°; C4-C6-C7-C8 81°, 4.60
3: C2-C3-C4-F5 64°; C3-C4-C6-C7 66°; C4-C6-C7-C8 72°, 6.92
4: C2-C3-C4-F5 -67°; C3-C4-C6-C7 176°; C4-C6-C7-C8 82°, 7.06
5: C2-C3-C4-F5 162°; C3-C4-C6-C7 63°; C4-C6-C7-C8 -105°, 9.64